Computed bond dissociation enthalpy by substituent (gas phase, 298.15 K, ±0.02 eV)

substituent	molecule	product	bond dissociation enthalpy (eV)
phenyl	O=C(Cc1ccccc1)OCBr	O=[C]OCBr + [CH2]c1ccccc1	3.553
methoxycarbonyl	COC(=O)CC(=O)OCBr	[CH2]C(=O)OC + O=[C]OCBr	3.830
bromo	O=C(CBr)OCBr	O=[C]OCBr + [CH2]Br	3.896
trifluoromethyl	O=C(CC(F)(F)F)OCBr	O=[C]OCBr + [CH2]C(F)(F)F	4.019
methyl	CCC(=O)OCBr	[CH2]C + O=[C]OCBr	4.032
methylsulfonyl	CS(=O)(=O)CC(=O)OCBr	[CH2]S(C)(=O)=O + O=[C]OCBr	4.090
aminomethyl	NCCC(=O)OCBr	[CH2]CN + O=[C]OCBr	4.194
hydroxymethyl	O=C(CCO)OCBr	O=[C]OCBr + [CH2]CO	4.209

substituent	molecule	product	bond dissociation enthalpy (eV)
2-thienyl	C[Si](C)(C)CC(=O)Cc1cccs1	C[Si](C)(C)CC(=O)[CH]c1cccs1 + [H]	3.472
carbamoyl	C[Si](C)(C)CC(=O)CC(N)=O	C[Si](C)(C)CC(=O)[CH]C(N)=O + [H]	3.985
methoxycarbonyl	COC(=O)CC(=O)C[Si](C)(C)C	COC(=O)[CH]C(=O)C[Si](C)(C)C + [H]	4.001
ethyl	CCCC(=O)C[Si](C)(C)C	CC[CH]C(=O)C[Si](C)(C)C + [H]	4.002
hydroxymethyl	C[Si](C)(C)CC(=O)CCO	C[Si](C)(C)CC(=O)[CH]CO + [H]	4.086
cyanomethyl	C[Si](C)(C)CC(=O)CCC#N	C[Si](C)(C)CC(=O)[CH]CC#N + [H]	4.106
H	CC(=O)C[Si](C)(C)C	[CH2]C(=O)C[Si](C)(C)C + [H]	4.184